**Calculated conformers (gas phase, atoms numbered as in the SMILES, hydrogens last, machine-learned potential, ±0.004 eV)**

C(#C[C@H]1C[C@H]2CNCN[C@@]23CNC[C@H]13)[C@H]1CCC[C@H]2CSCC[C@@H]21:

conformer: shape | energy above the lowest (eV)
- 1: differs in other angles | 0.000
- 2: differs in other angles | 0.139
- 3: differs in other angles | 0.147
- 4: differs in other angles | 0.268
- 5: differs in other angles | 0.282

C(#C[C@H]1C[C@H]2CNCN[C@@]23CNC[C@@H]13)[C@H]1CCC[C@H]2CSCC[C@@H]21:

- 1: C4 on C5 equatorial; C11 on C10 axial; C14 on C10 equatorial; C1 on C15 equatorial; C20 on C19 equatorial; C23 on C24 equatorial; C18 on C19 equatorial; C15 on C24 equatorial | 0.000
- 2: differs in other angles | 0.164
- 3: differs in other angles | 0.176
- 4: differs in other angles | 0.313
- 5: differs in other angles | 0.327

C(#C[C@H]1C[C@H]2NCN[C@@H]2CN1)c1cn[nH]c1:

- 1: C2 on C3 equatorial; N6 on C5 equatorial; N8 on C9 equatorial | 0.000
- 2: C2 on C3 equatorial; N6 on C5 equatorial; N8 on C9 equatorial | 0.008
- 3: C2 on C3 equatorial; N6 on C5 equatorial; N8 on C9 equatorial | 0.037
- 4: differs in other angles | 0.188
- 5: differs in other angles | 0.206

C(#C[C@H]1C[C@@H]2NCN[C@H]2CN1)c1cn[nH]c1:

- 1: C2 on C3 axial; N6 on C5 equatorial; N8 on C9 equatorial | 0.000
- 2: C2 on C3 axial; N6 on C5 equatorial; N8 on C9 equatorial | 0.024
- 3: differs in other angles | 0.289
- 4: differs in other angles | 0.294
- 5: differs in other angles | 0.314